## Bond lengths and angles of C/N=C(/CSC)c1ccc(F)cc1, calculated (isolated molecules, atoms numbered as in the SMILES, hydrogens last)

bond: length (Å)
C1-N2: 1.453
N2=C3: 1.275
C3-C4: 1.502
C4-S5: 1.814
S5-C6: 1.801
C3-C7: 1.494
C7:C8: 1.394
C8:C9: 1.390
C9:C10: 1.383
C10-F11: 1.342
C10:C12: 1.383
C12:C13: 1.390
C13:C7: 1.394

angle: value (degrees)
C1-N2-C3: 120.0
N2-C3-C4: 117.7
N2-C3-C7: 126.0
C4-C3-C7: 116.3
C3-C4-S5: 110.6
C4-S5-C6: 98.7
C3-C7-C8: 119.8
C3-C7-C13: 121.0
C8-C7-C13: 119.1
C7-C8-C9: 120.9
C8-C9-C10: 118.3
C9-C10-F11: 118.8
C9-C10-C12: 122.4
F11-C10-C12: 118.8